Bonds broken and formed (computed, isolated molecules, 298.15 K, bond dissociation enthalpies in kcal/mol, from a machine-learned potential, ±0.7 kcal/mol):

CC(=O)Nc1cc2cccc(C(C)C)c2[nH]1 + BrBr → CBr + CC(=O)Nc1cc2cccc(C(C)Br)c2[nH]1: ΔH -7.5 kcal/mol
  broken: C-C in CC(=O)Nc1cc2cccc(C(C)C)c2[nH]1 75.5, Br-Br in BrBr 46.0
  formed: C-Br in CBr 70.2, C-Br in CC(=O)Nc1cc2cccc(C(C)Br)c2[nH]1 58.8